Calculated enthalpies of homolysis (isolated molecules, 298.15 K, machine-learned potential, ±2 kJ/mol):

CC(=O)OC(F)CN(C)C:

bond	radicals formed	enthalpy of homolysis (kJ/mol)
C-N	C[N]CC(F)OC(C)=O + [CH3] (methyl radical)	325
C-N	[CH2]C(F)OC(C)=O + C[N]C	336
C-C	CC(=O)O[CH]F + [CH2]N(C)C	358
C-O	C[C]=O (acetyl radical) + CN(C)CC([O])F	368
C-H	CC(=O)OC(F)[CH]N(C)C + [H] (hydrogen atom)	382
C-H	[CH2]N(C)CC(F)OC(C)=O + [H] (hydrogen atom)	389
C-O	CC([O])=O + CN(C)C[CH]F	394
C-C	[CH3] (methyl radical) + CN(C)CC(F)O[C]=O	395
C-H	[CH2]C(=O)OC(F)CN(C)C + [H] (hydrogen atom)	413
C-H	CC(=O)O[C](F)CN(C)C + [H] (hydrogen atom)	424
C-F	CC(=O)O[CH]CN(C)C + [F] (fluorine atom)	487

CC(Br)[Si](C)(C)C:

bond	radicals formed	enthalpy of homolysis (kJ/mol)
C-Br	C[CH][Si](C)(C)C + [Br] (bromine atom)	289
C-C	[CH3] (methyl radical) + C[Si](C)(C)[CH]Br	355
C-Si	C[CH]Br + C[Si](C)C	371
C-Si	CC(Br)[Si](C)C + [CH3] (methyl radical)	385
C-H	C[C](Br)[Si](C)(C)C + [H] (hydrogen atom)	390
C-H	[CH2]C(Br)[Si](C)(C)C + [H] (hydrogen atom)	410
C-H	[CH2][Si](C)(C)C(C)Br + [H] (hydrogen atom)	424